Heats of reaction, computed (gas phase, 298.15 K, ±3 kJ/mol):

reaction: type | heat of reaction (kJ/mol) | Gibbs energy of reaction (kJ/mol)
O=C1OCC(F)C1B(O)O + chlorine (ClCl) → O=C1OC(Cl)C(F)C1B(O)O + hydrogen chloride (Cl): chlorination of a saturated carbon | -125 | -123
O=C1OCC(F)C1B(O)O + chlorine (ClCl) → O=C1OCC(F)(Cl)C1B(O)O + hydrogen chloride (Cl): chlorination of a saturated carbon | -120 | -117
O=[N+]([O-])c1ccc(-c2cc(CF)n[nH]2)cc1 + chlorine (ClCl) → O=[N+]([O-])c1ccc(-c2cc(C(F)Cl)n[nH]2)cc1 + hydrogen chloride (Cl): chlorination of a saturated carbon | -125 | -121
O=[N+]([O-])c1ccc(-c2cc(CF)n[nH]2)cc1 + chlorine (ClCl) → O=[N+]([O-])c1ccc(-c2cc(CF)n[nH]2)cc1Cl + hydrogen chloride (Cl): chlorination of the aromatic ring | -91 | -89
O=[N+]([O-])c1ccc(-c2cc(CF)n[nH]2)cc1 + nitric acid (O[N+](=O)[O-]) → O=[N+]([O-])c1ccc(-c2[nH]nc(CF)c2[N+](=O)[O-])cc1 + water (O): nitration of the aromatic ring with nitric acid | -102 | -93
C#CN1CCC([N+](=O)[O-])C1 + chlorine (ClCl) → C#CN1CC([N+](=O)[O-])CC1Cl + hydrogen chloride (Cl): chlorination of a saturated carbon | -136 | -134
C#CN1CCC([N+](=O)[O-])C1 + chlorine (ClCl) → C#CN1CC(Cl)C([N+](=O)[O-])C1 + hydrogen chloride (Cl): chlorination of a saturated carbon | -115 | -112
C#CN1CCC([N+](=O)[O-])C1 + hydrogen ([H][H]) → C=CN1CCC([N+](=O)[O-])C1: hydrogenation of the C#C bond to C=C | -201 | -162
C#CN1CCC([N+](=O)[O-])C1 + 3 hydrogen ([H][H]) → C#CN1CCC(N)C1 + 2 water (O): reduction of the nitro group with hydrogen | -437 | -423
C#CCSC(=O)Cc1ccc(C)cc1 + methane (C) → C#CCSC(C)=O + Cc1ccc(C)cc1: exchange of groups with methane | 10 | -4
C#CCSC(=O)Cc1ccc(C)cc1 + hydrogen peroxide (OO) → C#CCS(=O)C(=O)Cc1ccc(C)cc1 + water (O): oxidation of the sulfur atom with hydrogen peroxide | -178 | -170
C#CCSC(=O)Cc1ccc(C)cc1 + hydrogen ([H][H]) → C=CCSC(=O)Cc1ccc(C)cc1: hydrogenation of the C#C bond to C=C | -178 | -140
C#CCSC(=O)Cc1ccc(C)cc1 + chlorine (ClCl) → C#CCSC(=O)Cc1ccc(CCl)cc1 + hydrogen chloride (Cl): chlorination of a saturated carbon | -113 | -108
CC(=O)Nc1ccc(C(=O)O)nc1 + water (O) → acetic acid (CC(=O)O) + Nc1ccc(C(=O)O)nc1: hydrolysis of the C(=O)-N bond | 1 | -4
CC(=O)Nc1ccc(C(=O)O)nc1 + nitric acid (O[N+](=O)[O-]) → CC(=O)Nc1cnc(C(=O)O)cc1[N+](=O)[O-] + water (O): nitration of the aromatic ring with nitric acid | -108 | -101
CC(=O)Nc1ccc(C(=O)O)nc1 + chlorine (ClCl) → O=C(CCl)Nc1ccc(C(=O)O)nc1 + hydrogen chloride (Cl): chlorination of a saturated carbon | -110 | -105
CC(=O)Nc1ccc(C(=O)O)nc1 + methanol (CO) → COC(=O)c1ccc(NC(C)=O)cn1 + water (O): esterification with methanol | -8 | -4
COCC(=O)OCOC(C)=O + methane (C) → CC(=O)OCOC=O + CCOC: exchange of groups with methane | 27 | 17
COCC(=O)OCOC(C)=O + chlorine (ClCl) → COCC(=O)OCOC(=O)CCl + hydrogen chloride (Cl): chlorination of a saturated carbon | -91 | -86
COCC(=O)OCOC(C)=O + methane (C) → CC(=O)OCOC(C)=O + dimethyl ether (COC): exchange of groups with methane | 7 | -1
COCC(=O)OCOC(C)=O + chlorine (ClCl) → COCC(=O)OC(Cl)OC(C)=O + hydrogen chloride (Cl): chlorination of a saturated carbon | -116 | -113
CCC1CCC(OC(C)=O)C(C(C)C)C1 + methane (C) → ethane (CC) + CCC1CCC(OC=O)C(C(C)C)C1: exchange of groups with methane | 49 | 48
CCC1CCC(OC(C)=O)C(C(C)C)C1 + methane (C) → ethane (CC) + CCC1CCC(OC(C)=O)C(CC)C1: exchange of groups with methane | 13 | 8
CCC1CCC(OC(C)=O)C(C(C)C)C1 + water (O) → acetic acid (CC(=O)O) + CCC1CCC(O)C(C(C)C)C1: hydrolysis of the C(=O)-O bond | 19 | 13
CCC1CCC(OC(C)=O)C(C(C)C)C1 + chlorine (ClCl) → CCC1CCC(OC(=O)CCl)C(C(C)C)C1 + hydrogen chloride (Cl): chlorination of a saturated carbon | -91 | -86
CC(=O)Nc1ccc(OC(C)=O)nn1 + chlorine (ClCl) → CC(=O)Nc1nnc(OC(C)=O)cc1Cl + hydrogen chloride (Cl): chlorination of the aromatic ring | -99 | -94
CC(=O)Nc1ccc(OC(C)=O)nn1 + chlorine (ClCl) → CC(=O)Nc1ccc(OC(=O)CCl)nn1 + hydrogen chloride (Cl): chlorination of a saturated carbon | -92 | -88
CC(=O)Nc1ccc(OC(C)=O)nn1 + methane (C) → ethane (CC) + CC(=O)Nc1ccc(OC=O)nn1: exchange of groups with methane | 45 | 44
CC(=O)Nc1ccc(OC(C)=O)nn1 + water (O) → CC(=O)Nc1ccc(O)nn1 + acetic acid (CC(=O)O): hydrolysis of the C(=O)-O bond | -29 | -34
C#CCOC(=O)CC=O + water (O) → hydroxymethylacetylene (C#CCO) + O=CCC(=O)O: hydrolysis of the C(=O)-O bond | 13 | 6
C#CCOC(=O)CC=O + chlorine (ClCl) → C#CC(Cl)OC(=O)CC=O + hydrogen chloride (Cl): chlorination of a saturated carbon | -108 | -104
C#CCOC(=O)CC=O + water (O) → C#CCOC(=O)CC(O)O: hydration of the carbonyl group | -47 | 6
C#CCOC(=O)CC=O + methanol (CO) → C#CCOC(=O)CC(O)OC: addition of methanol to the carbonyl group | -67 | -9
CN(C)c1cccc(S(=O)(=O)NCC(F)(F)F)c1 + chlorine (ClCl) → CN(C)c1cccc(S(=O)(=O)NCC(F)(F)F)c1Cl + hydrogen chloride (Cl): chlorination of the aromatic ring | -102 | -94
CN(C)c1cccc(S(=O)(=O)NCC(F)(F)F)c1 + chlorine (ClCl) → CN(CCl)c1cccc(S(=O)(=O)NCC(F)(F)F)c1 + hydrogen chloride (Cl): chlorination of a saturated carbon | -136 | -131
CN(C)c1cccc(S(=O)(=O)NCC(F)(F)F)c1 + methane (C) → CCNS(=O)(=O)c1cccc(N(C)C)c1 + fluoroform (FC(F)F): exchange of groups with methane | 24 | 14
CN(C)c1cccc(S(=O)(=O)NCC(F)(F)F)c1 + methane (C) → CC(F)(F)F + CNS(=O)(=O)c1cccc(N(C)C)c1: exchange of groups with methane | -3 | -12
O=NC(CB(O)O)C(=O)O → O=NCCB(O)O + carbon dioxide (O=C=O): loss of carbon dioxide | -38 | -83
O=NC(CB(O)O)C(=O)O + methane (C) → acetic acid (CC(=O)O) + O=NCCB(O)O: exchange of groups with methane | 0 | -11
O=NC(CB(O)O)C(=O)O + methylamine (CN) → CNC(=O)C(CB(O)O)N=O + water (O): condensation of the acid with methylamine | -40 | -38
O=NC(CB(O)O)C(=O)O + methane (C) → CCB(O)O + O=NCC(=O)O: exchange of groups with methane | 38 | 23
CC(=O)CCC(=O)C=CC1CO1 + hydrogen ([H][H]) → CC(=O)CCC(=O)CCC1CO1: hydrogenation of the C=C bond | -120 | -82
CC(=O)CCC(=O)C=CC1CO1 + water (O) → CC(=O)CCC(O)(O)C=CC1CO1: hydration of the carbonyl group | -16 | 34
CC(=O)CCC(=O)C=CC1CO1 + methylamine (CN) → CN=C(C)CCC(=O)C=CC1CO1 + water (O): imine formation with methylamine | 1 | 5
CC(=O)CCC(=O)C=CC1CO1 + methylamine (CN) → CN=C(C=CC1CO1)CCC(C)=O + water (O): imine formation with methylamine | -3 | 3